**Bond strengths (calculated, gas phase, 298.15 K, some bonds left out, machine-learned potential, ±0.5 kcal/mol)**

NCC(Cc1ccccc1)C(=O)NCC(N)=O

{"bond": "C-C", "radicals_formed": "NC[CH]C(=O)NCC(N)=O + benzyl radical, [CH2]c1ccccc1", "bond_dissociation_enthalpy_kcal_per_mol": 73.6}
{"bond": "C-C", "radicals_formed": "[CH2]N + NC(=O)CNC(=O)[CH]Cc1ccccc1", "bond_dissociation_enthalpy_kcal_per_mol": 78.9}
{"bond": "C-C", "radicals_formed": "[CH2]NC(=O)C(CN)Cc1ccccc1 + N[C]=O", "bond_dissociation_enthalpy_kcal_per_mol": 82.5}
{"bond": "C-H", "radicals_formed": "NCC(Cc1ccccc1)C(=O)N[CH]C(N)=O + hydrogen atom, [H]", "bond_dissociation_enthalpy_kcal_per_mol": 87.1}
{"bond": "C-N", "radicals_formed": "amino radical, [NH2] + [CH2]C(Cc1ccccc1)C(=O)NCC(N)=O", "bond_dissociation_enthalpy_kcal_per_mol": 87.8}
{"bond": "C-H", "radicals_formed": "NCC([CH]c1ccccc1)C(=O)NCC(N)=O + hydrogen atom, [H]", "bond_dissociation_enthalpy_kcal_per_mol": 90.3}
{"bond": "C-H", "radicals_formed": "NC[C](Cc1ccccc1)C(=O)NCC(N)=O + hydrogen atom, [H]", "bond_dissociation_enthalpy_kcal_per_mol": 91.5}
{"bond": "C-C", "radicals_formed": "NC[CH]Cc1ccccc1 + NC(=O)CN[C]=O", "bond_dissociation_enthalpy_kcal_per_mol": 92.3}
{"bond": "C-H", "radicals_formed": "N[CH]C(Cc1ccccc1)C(=O)NCC(N)=O + hydrogen atom, [H]", "bond_dissociation_enthalpy_kcal_per_mol": 93.2}
{"bond": "C-N", "radicals_formed": "[NH]C(=O)C(CN)Cc1ccccc1 + [CH2]C(N)=O", "bond_dissociation_enthalpy_kcal_per_mol": 96.7}
{"bond": "C-N", "radicals_formed": "NCC([C]=O)Cc1ccccc1 + [NH]CC(N)=O", "bond_dissociation_enthalpy_kcal_per_mol": 98.5}
{"bond": "C-N", "radicals_formed": "NCC(Cc1ccccc1)C(=O)NC[C]=O + amino radical, [NH2]", "bond_dissociation_enthalpy_kcal_per_mol": 101.2}
{"bond": "N-H", "radicals_formed": "[NH]CC(Cc1ccccc1)C(=O)NCC(N)=O + hydrogen atom, [H]", "bond_dissociation_enthalpy_kcal_per_mol": 101.9}
{"bond": "C-C", "radicals_formed": "[CH2]C(CN)C(=O)NCC(N)=O + phenyl radical, [c]1ccccc1", "bond_dissociation_enthalpy_kcal_per_mol": 103.6}
{"bond": "N-H", "radicals_formed": "NCC(Cc1ccccc1)C(=O)[N]CC(N)=O + hydrogen atom, [H]", "bond_dissociation_enthalpy_kcal_per_mol": 108.8}
{"bond": "C-H", "radicals_formed": "NCC(Cc1[c]cccc1)C(=O)NCC(N)=O + hydrogen atom, [H]", "bond_dissociation_enthalpy_kcal_per_mol": 112.4}
{"bond": "C-H", "radicals_formed": "NCC(Cc1c[c]ccc1)C(=O)NCC(N)=O + hydrogen atom, [H]", "bond_dissociation_enthalpy_kcal_per_mol": 112.6}
{"bond": "C-H", "radicals_formed": "NCC(Cc1cc[c]cc1)C(=O)NCC(N)=O + hydrogen atom, [H]", "bond_dissociation_enthalpy_kcal_per_mol": 113.0}
{"bond": "N-H", "radicals_formed": "[NH]C(=O)CNC(=O)C(CN)Cc1ccccc1 + hydrogen atom, [H]", "bond_dissociation_enthalpy_kcal_per_mol": 114.3}

NCCC(F)C(=O)NCBr

{"bond": "C-Br", "radicals_formed": "[CH2]NC(=O)C(F)CCN + bromine atom, [Br]", "bond_dissociation_enthalpy_kcal_per_mol": 63.8}
{"bond": "C-C", "radicals_formed": "[CH2]N + [CH2]C(F)C(=O)NCBr", "bond_dissociation_enthalpy_kcal_per_mol": 84.2}
{"bond": "C-N", "radicals_formed": "amino radical, [NH2] + [CH2]CC(F)C(=O)NCBr", "bond_dissociation_enthalpy_kcal_per_mol": 86.2}
{"bond": "C-C", "radicals_formed": "[CH2]CN + O=C([CH]F)NCBr", "bond_dissociation_enthalpy_kcal_per_mol": 88.2}
{"bond": "C-C", "radicals_formed": "NCC[CH]F + O=[C]NCBr", "bond_dissociation_enthalpy_kcal_per_mol": 90.5}
{"bond": "C-H", "radicals_formed": "N[CH]CC(F)C(=O)NCBr + hydrogen atom, [H]", "bond_dissociation_enthalpy_kcal_per_mol": 91.6}
{"bond": "C-H", "radicals_formed": "NCC[C](F)C(=O)NCBr + hydrogen atom, [H]", "bond_dissociation_enthalpy_kcal_per_mol": 92.0}
{"bond": "C-H", "radicals_formed": "NCCC(F)C(=O)N[CH]Br + hydrogen atom, [H]", "bond_dissociation_enthalpy_kcal_per_mol": 95.2}
{"bond": "C-N", "radicals_formed": "NCCC(F)[C]=O + [NH]CBr", "bond_dissociation_enthalpy_kcal_per_mol": 99.4}
{"bond": "C-H", "radicals_formed": "NC[CH]C(F)C(=O)NCBr + hydrogen atom, [H]", "bond_dissociation_enthalpy_kcal_per_mol": 99.8}
{"bond": "C-N", "radicals_formed": "[NH]C(=O)C(F)CCN + [CH2]Br", "bond_dissociation_enthalpy_kcal_per_mol": 100.0}
{"bond": "N-H", "radicals_formed": "[NH]CCC(F)C(=O)NCBr + hydrogen atom, [H]", "bond_dissociation_enthalpy_kcal_per_mol": 100.1}
{"bond": "C-F", "radicals_formed": "NCC[CH]C(=O)NCBr + fluorine atom, [F]", "bond_dissociation_enthalpy_kcal_per_mol": 107.5}
{"bond": "N-H", "radicals_formed": "NCCC(F)C(=O)[N]CBr + hydrogen atom, [H]", "bond_dissociation_enthalpy_kcal_per_mol": 113.0}

NCCNC(=O)C(CN)CF

{"bond": "C-C", "radicals_formed": "[CH2]N + [CH2]NC(=O)C(CN)CF", "bond_dissociation_enthalpy_kcal_per_mol": 76.3}
{"bond": "C-C", "radicals_formed": "NCCNC(=O)[CH]CF + [CH2]N", "bond_dissociation_enthalpy_kcal_per_mol": 79.4}
{"bond": "C-N", "radicals_formed": "amino radical, [NH2] + [CH2]CNC(=O)C(CN)CF", "bond_dissociation_enthalpy_kcal_per_mol": 87.3}
{"bond": "C-N", "radicals_formed": "[CH2]C(CF)C(=O)NCCN + amino radical, [NH2]", "bond_dissociation_enthalpy_kcal_per_mol": 88.1}
{"bond": "C-C", "radicals_formed": "NC[CH]C(=O)NCCN + [CH2]F", "bond_dissociation_enthalpy_kcal_per_mol": 88.6}
{"bond": "C-C", "radicals_formed": "NCCN[C]=O + NC[CH]CF", "bond_dissociation_enthalpy_kcal_per_mol": 88.8}
{"bond": "C-H", "radicals_formed": "N[CH]C(CF)C(=O)NCCN + hydrogen atom, [H]", "bond_dissociation_enthalpy_kcal_per_mol": 91.0}
{"bond": "C-H", "radicals_formed": "N[CH]CNC(=O)C(CN)CF + hydrogen atom, [H]", "bond_dissociation_enthalpy_kcal_per_mol": 92.9}
{"bond": "C-H", "radicals_formed": "NCCNC(=O)[C](CN)CF + hydrogen atom, [H]", "bond_dissociation_enthalpy_kcal_per_mol": 94.2}
{"bond": "C-H", "radicals_formed": "NC[CH]NC(=O)C(CN)CF + hydrogen atom, [H]", "bond_dissociation_enthalpy_kcal_per_mol": 94.9}
{"bond": "C-N", "radicals_formed": "[NH]CCN + NCC([C]=O)CF", "bond_dissociation_enthalpy_kcal_per_mol": 99.3}
{"bond": "N-H", "radicals_formed": "[NH]CC(CF)C(=O)NCCN + hydrogen atom, [H]", "bond_dissociation_enthalpy_kcal_per_mol": 100.1}
{"bond": "C-N", "radicals_formed": "[CH2]CN + [NH]C(=O)C(CN)CF", "bond_dissociation_enthalpy_kcal_per_mol": 100.1}
{"bond": "C-H", "radicals_formed": "NCCNC(=O)C([CH]F)CN + hydrogen atom, [H]", "bond_dissociation_enthalpy_kcal_per_mol": 100.3}
{"bond": "N-H", "radicals_formed": "[NH]CCNC(=O)C(CN)CF + hydrogen atom, [H]", "bond_dissociation_enthalpy_kcal_per_mol": 100.6}
{"bond": "N-H", "radicals_formed": "NCC[N]C(=O)C(CN)CF + hydrogen atom, [H]", "bond_dissociation_enthalpy_kcal_per_mol": 110.1}
{"bond": "C-F", "radicals_formed": "[CH2]C(CN)C(=O)NCCN + fluorine atom, [F]", "bond_dissociation_enthalpy_kcal_per_mol": 113.7}

NCNC(=O)C(Cc1ccccc1)C(N)=O

{"bond": "C-C", "radicals_formed": "NCNC(=O)[CH]C(N)=O + benzyl radical, [CH2]c1ccccc1", "bond_dissociation_enthalpy_kcal_per_mol": 72.3}
{"bond": "C-N", "radicals_formed": "amino radical, [NH2] + [CH2]NC(=O)C(Cc1ccccc1)C(N)=O", "bond_dissociation_enthalpy_kcal_per_mol": 83.6}
{"bond": "C-C", "radicals_formed": "NCNC(=O)[CH]Cc1ccccc1 + N[C]=O", "bond_dissociation_enthalpy_kcal_per_mol": 84.8}
{"bond": "C-C", "radicals_formed": "NCN[C]=O + NC(=O)[CH]Cc1ccccc1", "bond_dissociation_enthalpy_kcal_per_mol": 85.6}
{"bond": "C-H", "radicals_formed": "NCNC(=O)C([CH]c1ccccc1)C(N)=O + hydrogen atom, [H]", "bond_dissociation_enthalpy_kcal_per_mol": 91.1}
{"bond": "C-H", "radicals_formed": "NCNC(=O)[C](Cc1ccccc1)C(N)=O + hydrogen atom, [H]", "bond_dissociation_enthalpy_kcal_per_mol": 92.6}
{"bond": "C-H", "radicals_formed": "N[CH]NC(=O)C(Cc1ccccc1)C(N)=O + hydrogen atom, [H]", "bond_dissociation_enthalpy_kcal_per_mol": 96.6}
{"bond": "C-N", "radicals_formed": "[CH2]N + [NH]C(=O)C(Cc1ccccc1)C(N)=O", "bond_dissociation_enthalpy_kcal_per_mol": 96.8}
{"bond": "C-N", "radicals_formed": "[NH]CN + NC(=O)C([C]=O)Cc1ccccc1", "bond_dissociation_enthalpy_kcal_per_mol": 101.7}
{"bond": "N-H", "radicals_formed": "[NH]CNC(=O)C(Cc1ccccc1)C(N)=O + hydrogen atom, [H]", "bond_dissociation_enthalpy_kcal_per_mol": 102.8}
{"bond": "C-N", "radicals_formed": "NCNC(=O)C([C]=O)Cc1ccccc1 + amino radical, [NH2]", "bond_dissociation_enthalpy_kcal_per_mol": 103.5}
{"bond": "C-C", "radicals_formed": "[CH2]C(C(N)=O)C(=O)NCN + phenyl radical, [c]1ccccc1", "bond_dissociation_enthalpy_kcal_per_mol": 106.0}
{"bond": "N-H", "radicals_formed": "NC[N]C(=O)C(Cc1ccccc1)C(N)=O + hydrogen atom, [H]", "bond_dissociation_enthalpy_kcal_per_mol": 111.7}
{"bond": "C-H", "radicals_formed": "NCNC(=O)C(Cc1c[c]ccc1)C(N)=O + hydrogen atom, [H]", "bond_dissociation_enthalpy_kcal_per_mol": 112.7}
{"bond": "C-H", "radicals_formed": "NCNC(=O)C(Cc1cc[c]cc1)C(N)=O + hydrogen atom, [H]", "bond_dissociation_enthalpy_kcal_per_mol": 113.1}
{"bond": "C-H", "radicals_formed": "NCNC(=O)C(Cc1[c]cccc1)C(N)=O + hydrogen atom, [H]", "bond_dissociation_enthalpy_kcal_per_mol": 113.2}
{"bond": "N-H", "radicals_formed": "[NH]C(=O)C(Cc1ccccc1)C(=O)NCN + hydrogen atom, [H]", "bond_dissociation_enthalpy_kcal_per_mol": 115.4}

NCNC(=O)C(S)C[N+](=O)[O-]

{"bond": "C-S", "radicals_formed": "NCNC(=O)[CH]C[N+](=O)[O-] + sulfanyl radical, [SH]", "bond_dissociation_enthalpy_kcal_per_mol": 70.4}
{"bond": "C-C", "radicals_formed": "NCNC(=O)[CH]S + [CH2][N+](=O)[O-]", "bond_dissociation_enthalpy_kcal_per_mol": 75.7}
{"bond": "C-C", "radicals_formed": "NCN[C]=O + O=[N+]([O-])C[CH]S", "bond_dissociation_enthalpy_kcal_per_mol": 81.3}
{"bond": "C-N", "radicals_formed": "amino radical, [NH2] + [CH2]NC(=O)C(S)C[N+](=O)[O-]", "bond_dissociation_enthalpy_kcal_per_mol": 83.7}
{"bond": "S-H", "radicals_formed": "NCNC(=O)C([S])C[N+](=O)[O-] + hydrogen atom, [H]", "bond_dissociation_enthalpy_kcal_per_mol": 86.8}
{"bond": "C-H", "radicals_formed": "NCNC(=O)[C](S)C[N+](=O)[O-] + hydrogen atom, [H]", "bond_dissociation_enthalpy_kcal_per_mol": 88.8}
{"bond": "C-H", "radicals_formed": "N[CH]NC(=O)C(S)C[N+](=O)[O-] + hydrogen atom, [H]", "bond_dissociation_enthalpy_kcal_per_mol": 93.1}
{"bond": "C-N", "radicals_formed": "[CH2]N + [NH]C(=O)C(S)C[N+](=O)[O-]", "bond_dissociation_enthalpy_kcal_per_mol": 95.0}
{"bond": "C-H", "radicals_formed": "NCNC(=O)C(S)[CH][N+](=O)[O-] + hydrogen atom, [H]", "bond_dissociation_enthalpy_kcal_per_mol": 96.9}
{"bond": "C-N", "radicals_formed": "[NH]CN + O=[C]C(S)C[N+](=O)[O-]", "bond_dissociation_enthalpy_kcal_per_mol": 101.3}
{"bond": "N-H", "radicals_formed": "[NH]CNC(=O)C(S)C[N+](=O)[O-] + hydrogen atom, [H]", "bond_dissociation_enthalpy_kcal_per_mol": 101.7}
{"bond": "N-H", "radicals_formed": "NC[N]C(=O)C(S)C[N+](=O)[O-] + hydrogen atom, [H]", "bond_dissociation_enthalpy_kcal_per_mol": 109.4}

O=C(CCC(F)(F)F)NC[N+](=O)[O-]

{"bond": "C-N", "radicals_formed": "[CH2]NC(=O)CCC(F)(F)F + O=[N+][O-]", "bond_dissociation_enthalpy_kcal_per_mol": 55.3}
{"bond": "C-H", "radicals_formed": "O=C(CCC(F)(F)F)N[CH][N+](=O)[O-] + hydrogen atom, [H]", "bond_dissociation_enthalpy_kcal_per_mol": 88.7}
{"bond": "C-C", "radicals_formed": "[CH2]C(=O)NC[N+](=O)[O-] + [CH2]C(F)(F)F", "bond_dissociation_enthalpy_kcal_per_mol": 89.4}
{"bond": "C-C", "radicals_formed": "O=[C]NC[N+](=O)[O-] + [CH2]CC(F)(F)F", "bond_dissociation_enthalpy_kcal_per_mol": 91.1}
{"bond": "C-H", "radicals_formed": "O=C([CH]CC(F)(F)F)NC[N+](=O)[O-] + hydrogen atom, [H]", "bond_dissociation_enthalpy_kcal_per_mol": 95.5}
{"bond": "C-N", "radicals_formed": "O=[C]CCC(F)(F)F + [NH]C[N+](=O)[O-]", "bond_dissociation_enthalpy_kcal_per_mol": 96.7}
{"bond": "C-N", "radicals_formed": "[NH]C(=O)CCC(F)(F)F + [CH2][N+](=O)[O-]", "bond_dissociation_enthalpy_kcal_per_mol": 97.0}
{"bond": "C-C", "radicals_formed": "[CH2]CC(=O)NC[N+](=O)[O-] + F[C](F)F", "bond_dissociation_enthalpy_kcal_per_mol": 101.2}
{"bond": "C-H", "radicals_formed": "O=C(C[CH]C(F)(F)F)NC[N+](=O)[O-] + hydrogen atom, [H]", "bond_dissociation_enthalpy_kcal_per_mol": 102.8}
{"bond": "N-H", "radicals_formed": "O=C(CCC(F)(F)F)[N]C[N+](=O)[O-] + hydrogen atom, [H]", "bond_dissociation_enthalpy_kcal_per_mol": 110.6}
{"bond": "C-F", "radicals_formed": "O=C(CC[C](F)F)NC[N+](=O)[O-] + fluorine atom, [F]", "bond_dissociation_enthalpy_kcal_per_mol": 127.7}

O=C(NCBr)C(F)CBr

{"bond": "C-Br", "radicals_formed": "[CH2]NC(=O)C(F)CBr + bromine atom, [Br]", "bond_dissociation_enthalpy_kcal_per_mol": 63.7}
{"bond": "C-Br", "radicals_formed": "[CH2]C(F)C(=O)NCBr + bromine atom, [Br]", "bond_dissociation_enthalpy_kcal_per_mol": 70.2}
{"bond": "C-C", "radicals_formed": "O=C([CH]F)NCBr + [CH2]Br", "bond_dissociation_enthalpy_kcal_per_mol": 85.5}
{"bond": "C-C", "radicals_formed": "O=[C]NCBr + F[CH]CBr", "bond_dissociation_enthalpy_kcal_per_mol": 86.4}
{"bond": "C-H", "radicals_formed": "O=C(NCBr)[C](F)CBr + hydrogen atom, [H]", "bond_dissociation_enthalpy_kcal_per_mol": 91.7}
{"bond": "C-H", "radicals_formed": "O=C(N[CH]Br)C(F)CBr + hydrogen atom, [H]", "bond_dissociation_enthalpy_kcal_per_mol": 95.9}
{"bond": "C-N", "radicals_formed": "[NH]C(=O)C(F)CBr + [CH2]Br", "bond_dissociation_enthalpy_kcal_per_mol": 100.0}
{"bond": "C-H", "radicals_formed": "O=C(NCBr)C(F)[CH]Br + hydrogen atom, [H]", "bond_dissociation_enthalpy_kcal_per_mol": 100.4}
{"bond": "C-N", "radicals_formed": "O=[C]C(F)CBr + [NH]CBr", "bond_dissociation_enthalpy_kcal_per_mol": 100.8}
{"bond": "C-F", "radicals_formed": "O=C([CH]CBr)NCBr + fluorine atom, [F]", "bond_dissociation_enthalpy_kcal_per_mol": 107.5}
{"bond": "N-H", "radicals_formed": "O=C([N]CBr)C(F)CBr + hydrogen atom, [H]", "bond_dissociation_enthalpy_kcal_per_mol": 113.7}

O=C(NCC(F)(F)F)C(O)CS

{"bond": "C-C", "radicals_formed": "O=C([CH]O)NCC(F)(F)F + [CH2]S", "bond_dissociation_enthalpy_kcal_per_mol": 73.5}
{"bond": "C-S", "radicals_formed": "[CH2]C(O)C(=O)NCC(F)(F)F + sulfanyl radical, [SH]", "bond_dissociation_enthalpy_kcal_per_mol": 78.5}
{"bond": "C-H", "radicals_formed": "O=C(NCC(F)(F)F)[C](O)CS + hydrogen atom, [H]", "bond_dissociation_enthalpy_kcal_per_mol": 86.4}
{"bond": "C-C", "radicals_formed": "O=[C]NCC(F)(F)F + O[CH]CS", "bond_dissociation_enthalpy_kcal_per_mol": 87.6}
{"bond": "S-H", "radicals_formed": "O=C(NCC(F)(F)F)C(O)C[S] + hydrogen atom, [H]", "bond_dissociation_enthalpy_kcal_per_mol": 88.6}
{"bond": "C-C", "radicals_formed": "[CH2]NC(=O)C(O)CS + F[C](F)F", "bond_dissociation_enthalpy_kcal_per_mol": 92.7}
{"bond": "C-O", "radicals_formed": "O=C([CH]CS)NCC(F)(F)F + hydroxyl radical, [OH]", "bond_dissociation_enthalpy_kcal_per_mol": 92.8}
{"bond": "C-H", "radicals_formed": "O=C(NCC(F)(F)F)C(O)[CH]S + hydrogen atom, [H]", "bond_dissociation_enthalpy_kcal_per_mol": 97.6}
{"bond": "C-H", "radicals_formed": "O=C(N[CH]C(F)(F)F)C(O)CS + hydrogen atom, [H]", "bond_dissociation_enthalpy_kcal_per_mol": 97.9}
{"bond": "C-N", "radicals_formed": "[NH]C(=O)C(O)CS + [CH2]C(F)(F)F", "bond_dissociation_enthalpy_kcal_per_mol": 99.7}
{"bond": "C-N", "radicals_formed": "O=[C]C(O)CS + [NH]CC(F)(F)F", "bond_dissociation_enthalpy_kcal_per_mol": 102.7}
{"bond": "O-H", "radicals_formed": "[O]C(CS)C(=O)NCC(F)(F)F + hydrogen atom, [H]", "bond_dissociation_enthalpy_kcal_per_mol": 109.4}
{"bond": "N-H", "radicals_formed": "O=C([N]CC(F)(F)F)C(O)CS + hydrogen atom, [H]", "bond_dissociation_enthalpy_kcal_per_mol": 114.2}
{"bond": "C-F", "radicals_formed": "O=C(NC[C](F)F)C(O)CS + fluorine atom, [F]", "bond_dissociation_enthalpy_kcal_per_mol": 128.2}